Isomers of C8H16O, computed (gas phase, 298.15 K, machine-learned potential, ±0.8 kJ/mol):

isomer: relative enthalpy (kJ/mol)
CC[C@H](O)/C=C\C(C)C: 6
CC[C@H](O)/C=C/C(C)C: 0